Enthalpies of isomers of C10H15OP (computed, gas phase, 298.15 K, ±0.9 kJ/mol)

isomer: enthalpy above the lowest of these (kJ/mol)
C#CC/C=C/O[C@H](C=C)P(C)C: 1
C#CC/C=C\O[C@H](C=C)P(C)C: 0